Conformers, computed (gas phase, atoms numbered as in the SMILES, hydrogens last, ±0.4 kJ/mol)

c1cc2ccc(/N=N/c3nnns3)nc2cn1:

conformer: shape | relative energy (kJ/mol)
1: C5-C6-N7-N8 -153°; N7-N8-C9-N10 -178° | 0.0
2: C5-C6-N7-N8 172°; N7-N8-C9-N10 -37° | 12.3

CC(C)(C)c1cccc2c1C[C@@](/C=N/O)(S(N)(=O)=O)S2:

1: C1-C2-C5-C6 -7°; C11-C12-C13-N14 -144°; C13-N14-O15-H36 -176°; C11-C12-S16-N17 171°; C12-S16-N17-H37 -66° | 0.0
2: C1-C2-C5-C6 7°; C11-C12-C13-N14 1°; C13-N14-O15-H36 -180°; C11-C12-S16-N17 57°; C12-S16-N17-H37 -131° | 2.6
3: C1-C2-C5-C6 111°; C11-C12-C13-N14 6°; C13-N14-O15-H36 -179°; C11-C12-S16-N17 64°; C12-S16-N17-H37 -126° | 3.4
4: C1-C2-C5-C6 -8°; C11-C12-C13-N14 3°; C13-N14-O15-H36 -179°; C11-C12-S16-N17 174°; C12-S16-N17-H37 131° | 4.0

NNc1nc2ccc(C=O)c(CCCN3CC[C@@H](N)OC3)c2s1:

1: H24-N1-N2-C3 -80°; N1-N2-C3-N4 -163°; C7-C8-C9-O10 -173°; C8-C11-C12-C13 -85°; C11-C12-C13-C14 -172°; C14 on N15 axial; N19 on C18 equatorial | 0.0
2: H24-N1-N2-C3 -30°; N1-N2-C3-N4 -14°; C7-C8-C9-O10 5°; C8-C11-C12-C13 74°; C11-C12-C13-C14 61°; C14 on N15 equatorial; N19 on C18 axial | 8.9
3: H24-N1-N2-C3 -83°; N1-N2-C3-N4 13°; C7-C8-C9-O10 171°; C8-C11-C12-C13 87°; C11-C12-C13-C14 170°; C14 on N15 axial; N19 on C18 equatorial | 13.6
4: H24-N1-N2-C3 -83°; N1-N2-C3-N4 13°; C7-C8-C9-O10 1°; C8-C11-C12-C13 -84°; C11-C12-C13-C14 -177°; C14 on N15 equatorial; N19 on C18 axial | 22.5
5: H24-N1-N2-C3 -83°; N1-N2-C3-N4 13°; C7-C8-C9-O10 -4°; C8-C11-C12-C13 -76°; C11-C12-C13-C14 -63°; C14 on N15 equatorial; N19 on C18 axial | 26.4

C=C(C)NC(=O)Nc1ccc(OC)cc1:

1: C1-C2-N4-C5 -27°; C2-N4-C5-O6 170°; N4-C5-N7-C8 -178°; C5-N7-C8-C9 -10°; C10-C11-O12-C13 -1° | 0.0
2: C1-C2-N4-C5 -26°; C2-N4-C5-O6 170°; N4-C5-N7-C8 -178°; C5-N7-C8-C9 -14°; C10-C11-O12-C13 -180° | 1.2
3: C1-C2-N4-C5 -2°; C2-N4-C5-O6 0°; N4-C5-N7-C8 179°; C5-N7-C8-C9 179°; C10-C11-O12-C13 180° | 4.9
4: C1-C2-N4-C5 151°; C2-N4-C5-O6 0°; N4-C5-N7-C8 176°; C5-N7-C8-C9 3°; C10-C11-O12-C13 0° | 6.1
5: C1-C2-N4-C5 -1°; C2-N4-C5-O6 0°; N4-C5-N7-C8 178°; C5-N7-C8-C9 -178°; C10-C11-O12-C13 2° | 6.3

Fc1ccc(/C=C\CC2CC2)cc1:

1: C4-C5-C6-C7 142°; C6-C7-C8-C9 -137°; C7-C8-C9-C10 -84° | 0.0
2: C4-C5-C6-C7 139°; C6-C7-C8-C9 111°; C7-C8-C9-C10 153° | 0.3
3: C4-C5-C6-C7 39°; C6-C7-C8-C9 136°; C7-C8-C9-C10 -154° | 0.5
4: C4-C5-C6-C7 34°; C6-C7-C8-C9 -105°; C7-C8-C9-C10 34° | 0.8

O=S(=O)(NCO)c1cccc(C2CC2)c1:

1: O1-S2-N4-C5 -156°; S2-N4-C5-O6 73°; N4-C5-O6-H19 -62°; O1-S2-C7-C8 -32°; C10-C11-C12-C13 -34°; hydrogen bond O6-H···O3 2.15 Å | 0.0
2: O1-S2-N4-C5 -23°; S2-N4-C5-O6 73°; N4-C5-O6-H19 -63°; O1-S2-C7-C8 -168°; C10-C11-C12-C13 118°; hydrogen bond O6-H···O1 2.15 Å | 4.0
3: O1-S2-N4-C5 156°; S2-N4-C5-O6 -73°; N4-C5-O6-H19 63°; O1-S2-C7-C8 -143°; C10-C11-C12-C13 117°; hydrogen bond O6-H···O3 2.15 Å | 4.0
4: O1-S2-N4-C5 -27°; S2-N4-C5-O6 73°; N4-C5-O6-H19 -62°; O1-S2-C7-C8 -176°; C10-C11-C12-C13 111°; hydrogen bond O6-H···O1 2.14 Å | 4.2
5: O1-S2-N4-C5 32°; S2-N4-C5-O6 158°; N4-C5-O6-H19 -57°; O1-S2-C7-C8 169°; C10-C11-C12-C13 -146° | 16.1